# Bond lengths and angles (computed, isolated molecules, atoms numbered as in the SMILES, hydrogens last)

## CCOC(=O)O

bond	length (Å)
C1-C2	1.506
C2-O3	1.441
O3-C4	1.325
C4=O5	1.203
C4-O6	1.339

angle	value (degrees)
C1-C2-O3	107.0
C2-O3-C4	114.1
O3-C4-O5	126.5
O3-C4-O6	108.5
O5-C4-O6	124.9

## C[S@](=O)COC(=O)O

bond	length (Å)
C1-S2	1.794
S2=O3	1.481
S2-C4	1.823
C4-O5	1.419
O5-C6	1.341
C6=O7	1.198
C6-O8	1.334

angle	value (degrees)
C1-S2-O3	107.2
C1-S2-C4	95.5
O3-S2-C4	104.1
S2-C4-O5	111.1
C4-O5-C6	115.1
O5-C6-O7	126.4
O5-C6-O8	107.6
O7-C6-O8	126.0

## C[Si](C)(C)COC(=O)O

bond	length (Å)
C1-Si2	1.863
Si2-C3	1.866
Si2-C4	1.863
Si2-C5	1.890
C5-O6	1.448
O6-C7	1.326
C7=O8	1.202
C7-O9	1.341

angle	value (degrees)
C1-Si2-C3	111.0
C1-Si2-C4	110.6
C1-Si2-C5	108.6
C3-Si2-C4	111.1
C3-Si2-C5	106.9
C4-Si2-C5	108.5
Si2-C5-O6	107.6
C5-O6-C7	114.7
O6-C7-O8	126.8
O6-C7-O9	108.3
O8-C7-O9	124.9